Proton affinities, computed (isolated molecules, 298.15 K, ±0.6 kcal/mol)

C=C(C)COS(=O)(=O)O

ion formed,atom,proton affinity (kcal/mol)
C=C(C)COS(=O)(O)=[OH+],O,183.8
C=C(C)C[OH+]S(=O)(=O)O,O,170.2
C=C(C)COS(=O)(=O)[OH2+],O,169.5

O=C(C[SiH3])OO

ion formed,atom,proton affinity (kcal/mol)
OOC(=[OH+])C[SiH3],O,192.2

N#CC(O)(C[SiH3])Cc1ccccc1

ion formed,atom,proton affinity (kcal/mol)
[NH+]#CC(O)(C[SiH3])Cc1ccccc1,N,193.8
N#CC([OH2+])(C[SiH3])Cc1ccccc1,O,186.0

CC(=O)Nc1cc(C(F)(F)F)on1

ion formed,atom,proton affinity (kcal/mol)
CC(=O)Nc1cc(C(F)(F)F)o[nH+]1,N,206.6
CC(=[OH+])Nc1cc(C(F)(F)F)on1,O,204.9

CN(C)C(O)Cc1ccc(C(F)(F)F)cc1

ion formed,atom,proton affinity (kcal/mol)
C[NH+](C)C(O)Cc1ccc(C(F)(F)F)cc1,N,226.6

CC(C)(C)ONC1CC(N)C1Oc1cc(C(F)F)cnn1

ion formed,atom,proton affinity (kcal/mol)
CC(C)(C)ONC1CC(N)C1Oc1cc(C(F)F)cn[nH+]1,N,234.9
CC(C)(C)ONC1CC([NH3+])C1Oc1cc(C(F)F)cnn1,N,234.4
CC(C)(C)O[NH2+]C1CC(N)C1Oc1cc(C(F)F)cnn1,N,233.3
CC(C)(C)ONC1CC(N)C1Oc1cc(C(F)F)c[nH+]n1,N,223.0